## Effects of one substituent, calculated (isolated molecules, 298.15 K, ±0.4 kcal/mol)

### Bond dissociation enthalpy

substituent: molecule; product; bond dissociation enthalpy (kcal/mol)
H: CCCN=[N+]=[N-]; [CH2]CCN=[N+]=[N-] + [H]; 101.9
acetoxy: CC(=O)OCCCN=[N+]=[N-]; CC(=O)O[CH]CCN=[N+]=[N-] + [H]; 98.7
methoxy: COCCCN=[N+]=[N-]; CO[CH]CCN=[N+]=[N-] + [H]; 95.0
phenyl: [N-]=[N+]=NCCCc1ccccc1; [N-]=[N+]=NCC[CH]c1ccccc1 + [H]; 89.3
ethyl: CCCCCN=[N+]=[N-]; CC[CH]CCN=[N+]=[N-] + [H]; 99.0

### Deprotonation enthalpy

substituent: molecule; product; deprotonation enthalpy (kcal/mol)
carbamoyl: NC(=O)C1CCCC1; NC(=O)[C-]1CCCC1; 374.9
methoxycarbonyl: COC(=O)C1CCCC1; COC(=O)[C-]1CCCC1; 372.1
carboxy: O=C(O)C1CCCC1; O=C(O)[C-]1CCCC1; 369.2
nitro: O=[N+]([O-])C1CCCC1; O=[N+]([O-])[C-]1CCCC1; 355.5
methylsulfinyl: CS(=O)C1CCCC1; CS(=O)[C-]1CCCC1; 379.6